**Geometry, calculated (isolated molecules, Å, at the energy minimum)**

**COc1nncn1CC(=O)[C@H]1NCNc2ccccc21, C13H15N5O2**

Rotational constants (GHz): 0.450, 0.394, 0.346

35
C13H15N5O2
N 0.40 0.07 -2.36
H -2.65 1.16 -1.84
C -2.09 1.57 0.64
C 1.08 0.88 -1.34
C 0.16 1.27 -0.19
H 1.72 1.71 1.21
N -0.10 -1.79 2.16
N 1.06 -1.48 2.88
H 1.45 1.79 -1.83
C 2.02 -1.33 2.02
C 2.34 0.18 -0.84
H -2.27 -1.34 0.67
C -1.89 -2.22 0.15
C 2.29 -1.32 -0.51
H -1.29 0.20 -3.56
C -1.23 1.22 -0.40
C -0.82 0.74 -2.75
H -2.01 -3.10 0.78
H -0.55 1.74 -3.10
H 0.18 2.29 3.05
C -0.22 2.00 2.09
O -0.50 -2.04 -0.17
H 0.12 -0.81 -1.93
N 1.57 -1.53 0.73
C 0.25 -1.80 0.90
H 3.04 -1.08 2.25
H -2.27 2.21 2.67
H 1.80 -1.89 -1.29
C 0.64 1.67 1.05
H -3.16 1.53 0.47
O 3.36 0.79 -0.66
C -1.59 1.96 1.87
N -1.75 0.78 -1.62
H 3.31 -1.66 -0.40
H -2.39 -2.36 -0.80

**CO[C@H]1C[C@H]2[C@H](O)CC[C@@]2(NO)CCS1, C10H19NO3S**

Rotational constants (GHz): 0.829, 0.410, 0.333

34
C10H19NO3S
H -1.10 -0.40 1.35
H 2.40 -0.95 1.61
C -1.08 0.46 0.68
H -2.32 1.12 -0.97
H 0.75 0.98 2.38
C -4.36 -0.34 -0.66
H 0.37 -1.87 1.08
N 1.72 -0.35 -1.56
H -0.27 -2.87 -1.62
H 3.19 0.69 -2.14
H -5.18 -0.74 -0.08
H -4.20 -0.95 -1.55
H 0.88 -0.31 -2.13
O 2.33 0.94 -1.80
O -3.22 -0.34 0.17
H -4.60 0.68 -0.97
C 0.65 -1.79 0.03
C -0.57 -2.17 -0.83
H -1.47 1.30 1.25
H 1.43 -2.53 -0.14
H 2.94 1.81 0.46
H 1.07 3.28 0.84
C 2.52 -0.28 0.76
C 0.36 0.78 0.27
H -1.32 -2.68 -0.22
O 0.74 2.82 1.61
H 3.42 -0.59 0.22
C 1.08 1.45 1.45
C -2.07 0.19 -0.44
S -1.41 -0.87 -1.77
C 2.55 1.16 1.24
H 0.35 1.50 -0.55
C 1.28 -0.41 -0.15
H 3.14 1.30 2.15

**CO[C@H]1C[C@H]2[C@@H](O)CC[C@]2(NO)CCS1, C10H19NO3S**

Rotational constants (GHz): 0.858, 0.389, 0.334

34
C10H19NO3S
H -0.93 -2.43 -1.67
H 4.15 1.81 1.11
H -0.19 0.23 -2.91
H 0.98 1.75 -1.12
H -2.32 -1.46 -2.13
O 2.16 1.75 1.68
C -1.62 -1.66 -1.32
C -0.79 -0.42 -0.97
C -2.30 -2.09 -0.01
H -3.21 0.99 -1.97
H -1.16 1.55 -0.61
C -1.57 -1.35 1.13
H -0.06 1.33 1.01
O -2.38 -0.35 1.73
C 1.85 0.46 1.20
S 2.59 0.10 -0.43
C 0.30 -0.15 -2.00
H -1.29 -2.02 1.94
H 0.41 -1.58 0.34
O -2.27 1.05 -2.12
H 3.62 2.93 2.39
H -3.35 -1.81 0.02
C 3.52 1.93 2.00
H 2.32 -0.29 1.84
C 0.34 0.35 1.27
H 3.84 1.21 2.76
H -2.59 0.26 1.02
H 0.79 -1.09 -2.27
H 0.07 0.23 2.32
N -1.72 0.73 -0.83
C 1.38 0.84 -1.57
C -0.31 -0.76 0.46
H 1.96 1.15 -2.43
H -2.25 -3.17 0.12

**O=C1O[C@H](C(=O)O)C[C@@H]1Cc1ccccc1, C12H12O4**

Rotational constants (GHz): 0.741, 0.575, 0.456

28
C12H12O4
C 0.02 -0.74 1.71
C 1.99 0.98 -0.32
H -1.48 -1.83 -1.12
C 1.09 -2.74 0.90
H -2.18 0.72 1.45
H -2.30 2.16 -0.55
C -1.45 1.49 -0.41
O 2.58 1.34 0.67
H 0.09 1.97 1.08
H -0.04 0.04 2.45
C -1.91 0.32 0.48
H 1.70 -1.68 2.66
C -0.87 -0.76 0.64
O -1.76 0.40 -2.58
O 0.26 1.17 -2.02
C 0.19 -2.78 -0.16
O 2.28 -0.15 -0.96
H 1.65 -0.26 -1.69
C -1.07 0.96 -1.78
C -0.21 2.24 0.07
H 0.25 -3.58 -0.89
H -0.37 3.31 0.04
C -0.78 -1.80 -0.29
H -2.81 -0.11 0.03
H 1.85 -3.50 0.99
C 1.00 -1.72 1.84
H 1.39 2.72 -1.33
C 0.89 1.85 -0.92

**CC(C)c1cc([C@](O)(F)c2cncnc2)cc(C=O)c1Cl, C15H14ClFN2O2**

Rotational constants (GHz): 0.391, 0.196, 0.160

35
C15H14ClFN2O2
H -0.32 3.06 0.01
H -1.41 0.11 0.39
H -1.14 -0.07 -5.48
C 0.30 0.82 1.47
C 2.25 -0.66 1.34
C 1.63 0.51 1.80
H -2.18 1.15 2.64
H -2.26 2.90 2.51
C 0.22 -1.26 0.19
H -1.73 -2.70 0.74
C 3.65 -1.01 1.67
C -0.38 -0.09 0.67
C -1.98 -1.06 -2.52
C -0.59 -2.17 -0.71
C -0.35 2.10 1.94
C -0.78 -1.59 -2.08
C -1.04 -0.51 -4.50
H -2.34 1.92 1.06
Cl 2.52 1.61 2.80
O -1.84 -2.45 -0.19
H 1.26 -1.93 -2.71
H 2.03 -2.43 0.18
O 4.18 -2.02 1.26
C 1.53 -1.54 0.53
F 0.12 -3.36 -0.85
H 1.13 3.37 0.97
H -2.85 -1.08 -1.88
N -2.12 -0.51 -3.73
C 0.29 -1.53 -2.98
H -0.38 4.19 1.37
C 0.05 3.25 1.01
H 0.03 2.31 2.94
N 0.17 -1.00 -4.19
H 4.20 -0.31 2.31
C -1.87 2.00 2.04

**C=Cc1cnoc1OCC, C7H9NO2**

Rotational constants (GHz): 2.260, 0.897, 0.647

19
C7H9NO2
N 1.43 1.27 2.01
C -0.43 1.18 0.68
H -2.03 0.81 -0.71
H 1.43 -2.27 0.38
H 0.79 -2.28 -2.61
C -1.71 1.49 0.07
H -0.02 -3.28 -1.39
C 1.32 -1.80 -0.59
H 1.69 -3.54 -1.76
O 1.51 0.16 1.14
C 0.29 1.84 1.71
H -2.20 3.24 1.16
H 0.01 2.73 2.26
H 2.25 -1.29 -0.84
C 0.92 -2.78 -1.66
O 0.26 -0.82 -0.51
C -2.48 2.53 0.39
H -3.42 2.69 -0.11
C 0.41 0.14 0.38